## Calculated heats of reaction (gas phase, 298.15 K, ±4 kJ/mol)

| reaction | ΔH (kJ/mol) | Gibbs energy of reaction (kJ/mol) |
| --- | --- | --- |
| OC(c1ccnnc1)C1CCCCCN1 ⇌ C(=C1CCCCCN1)c1ccnnc1 + O | 4.6 | -44.7 |
| OC(c1ccnnc1)C1CCCCCN1 + ClCl ⇌ OC(c1ccnnc1)C1CCCC(Cl)CN1 + Cl | -124.9 | -121.2 |